## Computed reaction thermochemistry (gas phase, 298.15 K, from a machine-learned potential, ±0.7 kcal/mol)

reaction	type	ΔH (kcal/mol)	Gibbs energy of reaction (kcal/mol)
COC(=O)CCCO + ClCl → COC(=O)CC(Cl)CO + Cl	chlorination of a saturated carbon	-30.4	-29.5
COC(=O)CCCO → COC(=O)CCC=O + [H][H]	loss of hydrogen from the alcohol	16.9	7.7
COP(=O)(O)OCOC(C)=O + ClCl → CC(=O)OCOP(=O)(O)OCCl + Cl	chlorination of a saturated carbon	-28.4	-26.9
COP(=O)(O)OCOC(C)=O + O → CC(=O)O + COP(=O)(O)OCO	hydrolysis of the C(=O)-O bond	0.4	-1.8
CC(C)CNS(=O)(=O)c1cccc(CO)c1 → CC(C)CNS(=O)(=O)c1cccc(C=O)c1 + [H][H]	loss of hydrogen from the alcohol	14.2	5.9
CC(C)CNS(=O)(=O)c1cccc(CO)c1 + ClCl → CC(C)CNS(=O)(=O)c1cc(Cl)cc(CO)c1 + Cl	chlorination of the aromatic ring	-28.7	-28.0
CC(=O)OCC(C)CCl + O → CC(=O)OCC(C)CO + Cl	exchange of chlorine for hydroxyl	3.6	5.1
CC(=O)OCC(C)CCl + ClCl → CC(=O)OC(Cl)C(C)CCl + Cl	chlorination of a saturated carbon	-29.8	-29.2
O=[N+]([O-])CCc1cccc(Cc2ccccc2)c1 + C → CCc1cccc(Cc2ccccc2)c1 + C[N+](=O)[O-]	exchange of groups with methane	5.8	2.2
O=[N+]([O-])CCc1cccc(Cc2ccccc2)c1 + 3 [H][H] → NCCc1cccc(Cc2ccccc2)c1 + 2 O	reduction of the nitro group with hydrogen	-102.6	-99.6
CC(C)Nc1nnon1 + C → CC + CCNc1nnon1	exchange of groups with methane	5.8	4.8
CC(C)Nc1nnon1 + ClCl → CC(CCl)Nc1nnon1 + Cl	chlorination of a saturated carbon	-29.6	-28.7